# Bond lengths and angles, computed (gas phase, atoms numbered as in the SMILES, hydrogens last)

## COC(=O)c1cc(N)nc([C@H](N)OC)n1

bond	length (Å)
C1-O2	1.432
O2-C3	1.328
C3=O4	1.207
C3-C5	1.502
C5:C6	1.374
C6:C7	1.406
C7-N8	1.359
C7:N9	1.331
N9:C10	1.336
C10-C11	1.515
C11-N12	1.424
C11-O13	1.427
O13-C14	1.415
C10:N15	1.327
N15:C5	1.344

angle	value (degrees)
C1-O2-C3	114.1
O2-C3-O4	124.5
O2-C3-C5	112.9
O4-C3-C5	122.6
C3-C5-C6	117.7
C3-C5-N15	118.8
C6-C5-N15	123.5
C5-C6-C7	116.3
C6-C7-N8	121.6
C6-C7-N9	121.2
N8-C7-N9	117.2
C7-N9-C10	116.9
N9-C10-C11	115.9
N9-C10-N15	127.1

## CC(=O)c1nnoc1/C=N/[C@H]1CCCN(C=O)C1

bond	length (Å)
C1-C2	1.499
C2=O3	1.215
C2-C4	1.476
C4:N5	1.378
N5:N6	1.251
N6:O7	1.437
O7:C8	1.326
C8-C9	1.460
C9=N10	1.271
N10-C11	1.448
C11-C12	1.528
C12-C13	1.526
C13-C14	1.522
C14-N15	1.451
N15-C16	1.356
C16=O17	1.214
N15-C18	1.443
C8:C4	1.368
C18-C11	1.530

angle	value (degrees)
C1-C2-O3	123.3
C1-C2-C4	116.8
O3-C2-C4	120.0
C2-C4-N5	123.2
C2-C4-C8	130.3
N5-C4-C8	106.5
C4-N5-N6	110.6
N5-N6-O7	108.1
N6-O7-C8	106.3
O7-C8-C9	120.6
O7-C8-C4	108.4
C9-C8-C4	131.0
C8-C9-N10	120.2
C9-N10-C11	116.8

## CC(=O)NC[C@]12C[C@H]([C@H](C)c3cnns3)[C@H]1CCS2

bond	length (Å)
C1-C2	1.507
C2=O3	1.220
C2-N4	1.364
N4-C5	1.451
C5-C6	1.523
C6-C7	1.547
C7-C8	1.548
C8-C9	1.531
C9-C10	1.527
C9-C11	1.502
C11:C12	1.373
C12:N13	1.362
N13:N14	1.287
N14:S15	1.685
C8-C16	1.546
C16-C17	1.514
C17-C18	1.526
C18-S19	1.821
C16-C6	1.549
S19-C6	1.824
S15:C11	1.697

angle	value (degrees)
C1-C2-O3	122.5
C1-C2-N4	115.7
O3-C2-N4	121.8
C2-N4-C5	121.4
N4-C5-C6	113.7
C5-C6-C7	118.7
C5-C6-C16	118.7
C5-C6-S19	108.7
C7-C6-C16	89.2
C7-C6-S19	114.0
C16-C6-S19	106.0
C6-C7-C8	88.6
C7-C8-C9	120.0
C7-C8-C16	89.3

## CP(C)/C=C/F

bond	length (Å)
C1-P2	1.837
P2-C3	1.837
P2-C4	1.809
C4=C5	1.326
C5-F6	1.341

angle	value (degrees)
C1-P2-C3	98.7
C1-P2-C4	99.2
C3-P2-C4	99.3
P2-C4-C5	119.3
C4-C5-F6	122.2

## C#CCC(=O)CCO

bond	length (Å)
C1#C2	1.205
C2-C3	1.459
C3-C4	1.525
C4=O5	1.212
C4-C6	1.506
C6-C7	1.517
C7-O8	1.414

angle	value (degrees)
C1-C2-C3	179.2
C2-C3-C4	114.7
C3-C4-O5	119.5
C3-C4-C6	118.0
O5-C4-C6	122.4
C4-C6-C7	112.3
C6-C7-O8	112.1

## O=C(O)c1nc(-c2ccccc2)cs1

bond	length (Å)
O1=C2	1.199
C2-O3	1.336
C2-C4	1.487
C4:N5	1.305
N5:C6	1.373
C6-C7	1.470
C7:C8	1.396
C8:C9	1.389
C9:C10	1.391
C10:C11	1.391
C11:C12	1.388
C6:C13	1.374
C13:S14	1.704
S14:C4	1.709
C12:C7	1.397

angle	value (degrees)
O1-C2-O3	123.5
O1-C2-C4	123.1
O3-C2-C4	113.4
C2-C4-N5	122.3
C2-C4-S14	121.9
N5-C4-S14	115.7
C4-N5-C6	110.8
N5-C6-C7	120.3
N5-C6-C13	113.6
C7-C6-C13	126.0
C6-C7-C8	120.2
C6-C7-C12	120.7
C8-C7-C12	119.1
C7-C8-C9	120.3